Enthalpies of isomers (computed, gas phase, 298.15 K):

**C6H13NO2S (±0.2 kcal/mol)**

isomer: ΔH relative to the lowest isomer listed (kcal/mol)
- CN(C)[C@H](O)/C=C\[S@](C)=O: 0.2
- CN(C)[C@H](O)/C=C/[S@@](C)=O: 0.0
- CN(C)[C@H](O)/C=C/[S@](C)=O: 0.0
- CN(C)[C@H](O)/C=C\[S@@](C)=O: 0.1

**C15H16F2N2O4S (±1 kcal/mol)**

- CS(=O)(=O)c1cccc(CCC(F)F)c1[C@H](C=O)Oc1c[nH]cn1: 0.0
- CS(=O)(=O)c1cc(CO)cc(O[C@H]2Cc3[nH]c(C(F)F)cc3N2)c1: 9.0

**C14H14N4O (±0.3 kcal/mol)**

- O[C@H](C#C[C@@H]1CCc2ccccc2C1)c1nnn[nH]1: 0.0
- O[C@H](C#C[C@H]1CCc2ccccc2C1)c1nnn[nH]1: 0.3

**C6H13NO (±0.18 kcal/mol)**

- NC/C=C\CCCO: 0.0
- NC/C=C/CCCO: 3.0

**C10H17NOS (±0.6 kcal/mol)**

- C1C[C@H]2[C@@H]3CCOC[C@H]3S[C@H]2CN1: 0.1
- C1C[C@H]2NC[C@H]3SCC[C@H]3O[C@H]2C1: 0.0

**C12H16N2O2S (±0.3 kcal/mol)**

- NC(=O)[C@H]1CCS[C@@H](Oc2cccnc2)CC1: 0.0
- NC(=O)[C@H]1CCS[C@H](Oc2cccnc2)CC1: 0.8